# Conformers (calculated, gas phase, atoms numbered as in the SMILES, hydrogens last, from a machine-learned potential, ±0.004 eV)

## C=C[C@@H](CN)S/C=C/OC(C)=O

conformer: shape, ΔE (eV)
1: C1-C2-C3-C4 -12°; C2-C3-C4-N5 -174°; C3-C4-N5-H19 61°; C2-C3-S6-C7 -62°; C3-S6-C7-C8 -127°, 0.000
2: C1-C2-C3-C4 125°; C2-C3-C4-N5 -64°; C3-C4-N5-H19 -63°; C2-C3-S6-C7 63°; C3-S6-C7-C8 123°, 0.002
3: C1-C2-C3-C4 124°; C2-C3-C4-N5 -66°; C3-C4-N5-H19 64°; C2-C3-S6-C7 63°; C3-S6-C7-C8 129°, 0.016
4: C1-C2-C3-C4 -19°; C2-C3-C4-N5 -67°; C3-C4-N5-H19 -174°; C2-C3-S6-C7 -62°; C3-S6-C7-C8 -126°, 0.037
5: C1-C2-C3-C4 127°; C2-C3-C4-N5 -172°; C3-C4-N5-H19 -63°; C2-C3-S6-C7 -55°; C3-S6-C7-C8 -116°, 0.040

## C=C[C@@H](CN)S/C=C\OC(C)=O

1: C1-C2-C3-C4 -8°; C2-C3-C4-N5 -171°; C3-C4-N5-H19 180°; C2-C3-S6-C7 -61°; C3-S6-C7-C8 -160°, 0.000
2: C1-C2-C3-C4 -8°; C2-C3-C4-N5 -171°; C3-C4-N5-H19 -63°; C2-C3-S6-C7 -61°; C3-S6-C7-C8 -155°, 0.001
3: C1-C2-C3-C4 121°; C2-C3-C4-N5 -66°; C3-C4-N5-H19 64°; C2-C3-S6-C7 62°; C3-S6-C7-C8 168°, 0.015
4: C1-C2-C3-C4 124°; C2-C3-C4-N5 -170°; C3-C4-N5-H19 179°; C2-C3-S6-C7 68°; C3-S6-C7-C8 166°, 0.025

## CC(=O)OC=C=CCc1ccc(C(F)(F)F)cc1

1: C1-C2-O4-C5 180°; C2-O4-C5-C6 178°; C6-C7-C8-C9 -115°; C7-C8-C9-C10 -121°; C11-C12-C13-F14 -21°, 0.000
2: C1-C2-O4-C5 -180°; C2-O4-C5-C6 176°; C6-C7-C8-C9 -114°; C7-C8-C9-C10 -106°; C11-C12-C13-F14 32°, 0.005
3: C1-C2-O4-C5 180°; C2-O4-C5-C6 179°; C6-C7-C8-C9 115°; C7-C8-C9-C10 116°; C11-C12-C13-F14 31°, 0.009
4: C1-C2-O4-C5 -179°; C2-O4-C5-C6 178°; C6-C7-C8-C9 121°; C7-C8-C9-C10 -67°; C11-C12-C13-F14 -6°, 0.011
5: C1-C2-O4-C5 179°; C2-O4-C5-C6 -180°; C6-C7-C8-C9 120°; C7-C8-C9-C10 98°; C11-C12-C13-F14 -64°, 0.014

## CCBCC(C)C

1: C1-C2-B3-C4 0°; C2-B3-C4-C5 164°; B3-C4-C5-C6 170°, 0.000
2: C1-C2-B3-C4 154°; C2-B3-C4-C5 152°; B3-C4-C5-C6 -66°, 0.010
3: C1-C2-B3-C4 0°; C2-B3-C4-C5 180°; B3-C4-C5-C6 -62°, 0.026
4: C1-C2-B3-C4 -161°; C2-B3-C4-C5 161°; B3-C4-C5-C6 -65°, 0.030

## Cc1cc(B(O)O)cc(Br)c1NO

1: C3-C4-B5-O6 -179°; C4-B5-O6-H18 -180°; C4-B5-O7-H19 -180°; C9-C11-N12-O13 121°; C11-N12-O13-H22 126°, 0.000
2: C3-C4-B5-O6 -1°; C4-B5-O6-H18 180°; C4-B5-O7-H19 -180°; C9-C11-N12-O13 -120°; C11-N12-O13-H22 55°, 0.083
3: C3-C4-B5-O6 -1°; C4-B5-O6-H18 -180°; C4-B5-O7-H19 180°; C9-C11-N12-O13 64°; C11-N12-O13-H22 48°, 0.266

## CN(C)[C@@H]1C[C@@H]2CCCOCC[C@H]2[C@H](C(=O)Nc2cncnc2)C1

1: C1-N2-C4-C5 -164°; C13-C14-C15-O16 50°; C14-C15-N17-C18 178°; C15-N17-C18-C19 -162°; hydrogen bond N17-H···N2 1.95 Å, 0.000
2: C1-N2-C4-C5 70°; C13-C14-C15-O16 -40°; C14-C15-N17-C18 176°; C15-N17-C18-C19 1°; N2 on C4 equatorial; C7 on C6 equatorial; C12 on C13 equatorial; C15 on C14 equatorial, 0.098
3: C1-N2-C4-C5 -179°; C13-C14-C15-O16 -44°; C14-C15-N17-C18 179°; C15-N17-C18-C19 175°; N2 on C4 equatorial; C7 on C6 equatorial; C12 on C13 equatorial; C15 on C14 equatorial, 0.112
4: C1-N2-C4-C5 70°; C13-C14-C15-O16 135°; C14-C15-N17-C18 179°; C15-N17-C18-C19 6°; N2 on C4 equatorial; C7 on C6 equatorial; C12 on C13 equatorial; C15 on C14 equatorial, 0.113
5: C1-N2-C4-C5 -60°; C13-C14-C15-O16 136°; C14-C15-N17-C18 178°; C15-N17-C18-C19 -171°; N2 on C4 equatorial; C7 on C6 equatorial; C12 on C13 equatorial; C15 on C14 equatorial, 0.119